**Electron affinities of radicals, calculated (isolated molecules, 298.15 K, ±0.5 kcal/mol)**

radical: anion; electron affinity (kcal/mol)
CC(C)(C)C1CCCC(C[NH])N1: CC(C)(C)C1CCCC(C[NH-])N1; 23.9
CC(=O)OC1CCCC([NH])N1: CC(=O)OC1CCCC([NH-])N1; 28.1
CC(C)(C)C1CCCC(Cc2ccccc2)[N]1: CC(C)(C)C1CCCC(Cc2ccccc2)[N-]1; 28.1
CC(C)(C)C1CCCC(CN)[N]1: CC(C)(C)C1CCCC(CN)[N-]1; 28.7
[CH2]C(=O)OC1CCCC(N)N1: [CH2-]C(=O)OC1CCCC(N)N1; 45.3
[CH2]C(=O)OC1CCCC([N+](=O)[O-])N1: [CH2-]C(=O)OC1CCCC([N+](=O)[O-])N1; 50.6